One bond to hydrogen stretched or pressed: calculated positions (Å) and forces (kJ/mol/Å, ±0.9); atoms in the order of the SMILES, hydrogens last

| molecule | bond | relaxed length (Å) | length (Å) | force on H, away from its neighbour (kJ/mol/Å) | energy above the relaxed shape (kJ/mol) |
| --- | --- | --- | --- | --- | --- |
| CC(=O)NCNC(=O)[C@@H](N)C(F)(F)F | N10–H23 | 1.009 | 1.311 | -525.4 | 108.6 |

## CC(=O)NCNC(=O)[C@@H](N)C(F)(F)F

24
positions, forces
C -1.047 2.329 2.436 0.2 -1.1 -0.3
C 0.059 2.067 1.449 0.2 0.6 2.7
O 1.206 1.835 1.792 0.4 -0.4 -0.3
N -0.287 2.152 0.132 -1.2 -0.4 -2.5
C 0.686 1.790 -0.869 -1.4 0.7 -0.9
N 0.976 0.374 -0.895 -0.3 0.9 0.7
C 0.015 -0.483 -1.293 1.8 5.9 5.5
O -1.053 -0.125 -1.757 2.3 -3.1 0.4
C 0.395 -1.963 -1.151 -1.3 -35.4 -0.4
N 1.426 -2.145 -0.149 224.9 -406.9 -51.2
C -0.843 -2.814 -0.887 3.5 -5.1 -0.1
F -0.470 -4.087 -0.667 -6.0 1.9 -2.8
F -1.698 -2.828 -1.899 -1.2 -0.1 0.1
F -1.488 -2.405 0.211 -0.8 0.5 -0.1
H -0.998 3.371 2.747 0.5 1.2 -0.3
H -2.033 2.138 2.018 -0.8 0.3 -0.3
H -0.889 1.706 3.311 -0.3 -0.6 0.7
H -1.256 2.071 -0.122 0.8 -0.4 0.5
H 0.295 2.085 -1.838 0.1 -0.1 0.4
H 1.612 2.314 -0.662 1.3 0.4 0.2
H 1.754 0.005 -0.372 2.0 -1.4 -0.4
H 0.785 -2.285 -2.118 -0.5 1.4 -1.5
H 1.929 -3.354 -0.216 -223.9 474.5 39.2
H 1.046 -2.025 0.782 -0.2 -33.6 10.8